Calculated positions (Å) and forces (eV/Å, ±0.009), a distorted molecule. Atoms in the order of the SMILES, hydrogens last

## COC(=O)NC(=O)NB(O)O

Energy above the relaxed shape: 3.524 eV

atom	x (Å)	y (Å)	z (Å)	Fx (eV/Å)	Fy (eV/Å)	Fz (eV/Å)
C1	-1.264	3.282	1.095	6.532	1.267	3.724
O2	-0.729	2.034	1.625	0.717	-2.153	-2.341
C3	-0.380	1.091	0.644	-3.284	5.416	-6.197
O4	-0.680	1.394	-0.712	2.016	-2.242	7.750
N5	0.174	0.010	1.181	-1.561	4.311	2.471
C6	0.642	-1.055	0.638	-0.389	-4.005	-8.384
O7	0.966	-2.020	1.220	1.674	-2.188	3.268
N8	0.507	-1.130	-0.828	-0.674	2.612	2.422
B9	0.877	-2.278	-1.629	0.120	-1.379	2.506
O10	0.739	-2.202	-2.966	-3.444	8.551	5.584
O11	1.275	-3.460	-0.949	-0.221	0.995	-3.011
H12	-1.423	3.819	2.034	0.236	0.200	-0.176
H13	-2.139	3.191	0.717	-5.369	-1.012	-3.307
H14	-0.468	3.820	0.512	-1.149	-0.737	0.244
H15	0.110	0.021	2.175	0.247	-0.172	0.787
H16	-0.052	-0.276	-1.119	1.157	-1.302	-0.503
H17	1.011	-2.850	-3.401	3.530	-8.710	-5.737
H18	1.409	-3.384	-0.020	-0.138	0.548	0.901